Conformers of Cc1cc(C#Cc2cc(C(N)=O)c(Br)cc2/C=N/O)ncc1O, calculated (gas phase, atoms numbered as in the SMILES, hydrogens last, ±0.4 kJ/mol)

conformer,shape,ΔE (kJ/mol)
1,C8-C9-C10-N11 140°; C9-C10-N11-H29 175°; C15-C16-C17-N18 2°; C17-N18-O19-H33 -180°; C21-C22-O23-H35 0°,0.0
2,C8-C9-C10-N11 -140°; C9-C10-N11-H29 -16°; C15-C16-C17-N18 2°; C17-N18-O19-H33 -179°; C21-C22-O23-H35 -1°,2.1
3,C8-C9-C10-N11 142°; C9-C10-N11-H29 16°; C15-C16-C17-N18 0°; C17-N18-O19-H33 180°; C21-C22-O23-H35 180°,3.0
4,C8-C9-C10-N11 54°; C9-C10-N11-H29 19°; C15-C16-C17-N18 -2°; C17-N18-O19-H33 180°; C21-C22-O23-H35 -1°,5.7